Calculated positions (pm), a relaxed molecule. Atoms in no particular order

Positions:
C1 -6.1 39.5 -166.3
H2 96.1 72.5 -183.2
H3 -122.5 -140.5 -211.5
C4 24.3 37.8 226.8
C5 -21.2 -112.9 -181.1
H6 -57.1 -192.3 11.8
H7 -140.6 29.7 5.3
H8 25.6 197.1 80.9
H9 154.2 78.5 59.8
H10 48.8 -68.2 232.3
H11 -75.3 102.6 -221.3
H12 -80.3 50.1 255.3
H13 85.2 90.1 300.4
C14 49.0 90.4 86.1
N15 2.8 -125.9 -35.5
C16 -33.6 16.9 -16.4
H17 50.8 -165.6 -243.5

Bonds of each atom but hydrogen, with their lengths:
C1: H2 108.7, C5 153.9, H11 108.6, C16 154.1
C4: H10 108.9, H12 109.1, H13 108.9, C14 152.2
C5: C1 153.9, H3 109.3, N15 148.1, H17 108.9
C14: C4 152.2, H8 109.4, H9 109.1, C16 150.8
N15: C5 148.1, H6 101.2, C16 148.6
C16: C1 154.1, H7 109.9, C14 150.8, N15 148.6

SMILES: CC[C@H]1CCN1

Atoms in the order of the SMILES: C4, C14, C16, C1, C5, N15